Bonds broken and formed, calculated (isolated molecules, 298.15 K, bond dissociation enthalpies in kJ/mol, from a machine-learned potential, ±2 kJ/mol)

C=CCOC(=O)C(O)OC + CCl → C=CC + COC(O)C(=O)OCCl; broken C-C in C=CCOC(=O)C(O)OC 418.7, C-Cl in CCl 349.7; formed C-C in C=CC 423.0, C-Cl in COC(O)C(=O)OCCl 344.2; ΔH 768.4 - 767.2 = 1.2 kJ/mol